# Calculated enthalpies of homolysis (gas phase, 298.15 K, machine-learned potential, ±2 kJ/mol)

## CN(C[N+](=O)[O-])C(=O)CF

| bond | radicals formed | enthalpy of homolysis (kJ/mol) |
| --- | --- | --- |
| C-F | [CH2]C(=O)N(C)C[N+](=O)[O-] + [F] | 438.3 |
| C-H | [CH2]N(C[N+](=O)[O-])C(=O)CF + [H] | 401.7 |
| C-H | CN(C[N+](=O)[O-])C(=O)[CH]F + [H] | 397.4 |
| C-N | C[N]C[N+](=O)[O-] + O=[C]CF | 393.1 |
| C-H | CN([CH][N+](=O)[O-])C(=O)CF + [H] | 392.4 |
| C-N | [CH3] + O=C(CF)[N]C[N+](=O)[O-] | 389.3 |
| C-N | C[N]C(=O)CF + [CH2][N+](=O)[O-] | 381.5 |
| C-C | CN([C]=O)C[N+](=O)[O-] + [CH2]F | 356.4 |
| C-N | [CH2]N(C)C(=O)CF + O=[N+][O-] | 229.0 |

## C#Cc1cccc(S)c1

| bond | radicals formed | enthalpy of homolysis (kJ/mol) |
| --- | --- | --- |
| C-C | [C]#C + Sc1c[c]ccc1 | 583.3 |
| C-H | [C]#Cc1cccc(S)c1 + [H] | 548.3 |
| C-H | C#Cc1[c]ccc(S)c1 + [H] | 479.9 |
| C-H | C#Cc1[c]c(S)ccc1 + [H] | 477.3 |
| C-H | C#Cc1cc[c]c(S)c1 + [H] | 473.6 |
| C-H | C#Cc1c[c]cc(S)c1 + [H] | 472.5 |
| C-S | C#Cc1c[c]ccc1 + [SH] | 366.8 |
| S-H | C#Cc1cccc([S])c1 + [H] | 338.5 |

## OCCn1ncnn1

| bond | radicals formed | enthalpy of homolysis (kJ/mol) |
| --- | --- | --- |
| C-H | OCCn1n[c]nn1 + [H] | 508.2 |
| O-H | [O]CCn1ncnn1 + [H] | 450.8 |
| C-N | [CH2]CO + C1=N[N]N=N1 | 436.5 |
| C-O | [OH] + [CH2]Cn1ncnn1 | 404.8 |
| C-H | OC[CH]n1ncnn1 + [H] | 399.0 |
| C-H | O[CH]Cn1ncnn1 + [H] | 397.8 |
| C-C | [CH2]O + [CH2]n1ncnn1 | 350.8 |

## Nc1ccc2ccc(O)cc2n1

| bond | radicals formed | enthalpy of homolysis (kJ/mol) |
| --- | --- | --- |
| C-H | Nc1ccc2ccc(O)[c]c2n1 + [H] | 483.8 |
| C-H | Nc1ccc2c[c]c(O)cc2n1 + [H] | 478.9 |
| C-H | Nc1[c]cc2ccc(O)cc2n1 + [H] | 473.0 |
| C-H | Nc1ccc2[c]cc(O)cc2n1 + [H] | 472.1 |
| C-H | Nc1c[c]c2ccc(O)cc2n1 + [H] | 470.7 |
| C-O | Nc1ccc2cc[c]cc2n1 + [OH] | 469.3 |
| C-N | [NH2] + Oc1ccc2cc[c]nc2c1 | 439.6 |
| N-H | [NH]c1ccc2ccc(O)cc2n1 + [H] | 400.9 |
| O-H | Nc1ccc2ccc([O])cc2n1 + [H] | 366.4 |